Computed tautomers (isolated molecules, 298.15 K, from a machine-learned potential, ±3 kJ/mol):

| tautomer A | tautomer B | ΔH (A to B) (kJ/mol) | ΔG (A to B) (kJ/mol) |
| --- | --- | --- | --- |
| COCOC(O)C(O)=Cc1ccccc1 | COCOC(=O)C(O)Cc1ccccc1 | -85 | -84 |
| COCOC(O)C(=O)Cc1ccccc1 | COCOC(=O)C(O)Cc1ccccc1 | -50 | -49 |
| COCOC(O)=C(O)Cc1ccccc1 | COCOC(=O)C(O)Cc1ccccc1 | -96 | -95 |
| COCOC(O)=C(O)F | COCOC(=O)C(O)F | -127 | -128 |
| COCOC(O)C(=O)F | COCOC(=O)C(O)F | -30 | -31 |